**Reaction enthalpies from bond strengths, calculated (gas phase, 298.15 K, bond dissociation enthalpies in kcal/mol, ±0.6 kcal/mol)**

C=CCC(OC(C)=O)C1CO1 + Cl → C=CCC(OC(C)=O)C1OC1Cl + [H][H]: ΔH 14.3 kcal/mol
  broken: C-H in C=CCC(OC(C)=O)C1CO1 104.4, Cl-H in Cl 103.0
  formed: C-Cl in C=CCC(OC(C)=O)C1OC1Cl 89.0, H-H in [H][H] 104.1

CCc1ccnc(NC(C)=O)c1 + BrBr → CCBr + CC(=O)Nc1cc(Br)ccn1: ΔH -3.3 kcal/mol
  broken: C-C in CCc1ccnc(NC(C)=O)c1 102.9, Br-Br in BrBr 46.0
  formed: C-Br in CCBr 70.9, C-Br in CC(=O)Nc1cc(Br)ccn1 81.3